Electron affinities of radicals (computed, isolated molecules, 298.15 K, ±2 kJ/mol)

radical,anion,electron affinity (kJ/mol)
N#C[CH]C(=O)OC(=O)CCN,N#C[CH-]C(=O)OC(=O)CCN,327
N#CCC(=O)OC(=O)[CH]CN,N#CCC(=O)OC(=O)[CH-]CN,278
N#C[CH]C(=O)OC(=O)CO,N#C[CH-]C(=O)OC(=O)CO,353
N#CCC(=O)OC(=O)[CH]O,N#CCC(=O)OC(=O)[CH-]O,245
N#C[CH]C(=O)OC(=O)Cc1cccs1,N#C[CH-]C(=O)OC(=O)Cc1cccs1,338
N#CCC(=O)OC(=O)[CH]c1cccs1,N#CCC(=O)OC(=O)[CH-]c1cccs1,246
N#C[CH]CC(=O)OC(=O)CC1CO1,N#C[CH-]CC(=O)OC(=O)CC1CO1,220
N#CC[CH]C(=O)OC(=O)CC1CO1,N#CC[CH-]C(=O)OC(=O)CC1CO1,293
N#CCCC(=O)OC(=O)[CH]C1CO1,N#CCCC(=O)OC(=O)[CH-]C1CO1,287
N#Cc1ccc([CH]C(=O)OC(=O)CC2CC2)cc1,N#Cc1ccc([CH-]C(=O)OC(=O)CC2CC2)cc1,313
N#Cc1ccc(CC(=O)OC(=O)[CH]C2CC2)cc1,N#Cc1ccc(CC(=O)OC(=O)[CH-]C2CC2)cc1,250
[NH]C(=O)CC(=O)OC(=O)CC(F)(F)F,[NH-]C(=O)CC(=O)OC(=O)CC(F)(F)F,372
NC(=O)[CH]C(=O)OC(=O)CC(F)(F)F,NC(=O)[CH-]C(=O)OC(=O)CC(F)(F)F,323
NC(=O)CC(=O)OC(=O)[CH]C(F)(F)F,NC(=O)CC(=O)OC(=O)[CH-]C(F)(F)F,358
[NH]CC(=O)OC(=O)COc1ccccc1,[NH-]CC(=O)OC(=O)COc1ccccc1,160
N[CH]C(=O)OC(=O)COc1ccccc1,N[CH-]C(=O)OC(=O)COc1ccccc1,184
NCC(=O)OC(=O)[CH]Oc1ccccc1,NCC(=O)OC(=O)[CH-]Oc1ccccc1,227
NCCC(=O)OC(=O)[CH]B(O)O,NCCC(=O)OC(=O)[CH-]B(O)O,302
NCCC(=O)OC(=O)CB([O])O,NCCC(=O)OC(=O)CB([O-])O,367
O=C([CH]C1CC1)OC(=O)C[N+](=O)[O-],O=C([CH-]C1CC1)OC(=O)C[N+](=O)[O-],266
O=C([CH]CCO)OC(=O)CC1CO1,O=C([CH-]CCO)OC(=O)CC1CO1,258
O=C([CH]C1CO1)OC(=O)CCCO,O=C([CH-]C1CO1)OC(=O)CCCO,292
O=C([CH]CCO)OC(=O)Cc1cccs1,O=C([CH-]CCO)OC(=O)Cc1cccs1,265
O=C([CH]c1cccs1)OC(=O)CCCO,O=C([CH-]c1cccs1)OC(=O)CCCO,227
O=C([CH]C1CC1)OC(=O)CCCl,O=C([CH-]C1CC1)OC(=O)CCCl,236